**Isomers of C9H8N2O3 (computed, isolated molecules, 298.15 K, ±0.2 kcal/mol)**

{"isomer": "O=C[C@H](/C=C\\c1ccncc1)[N+](=O)[O-]", "delta_h_relative_to_the_lowest_isomer_listed_kcal_per_mol": 0.8}
{"isomer": "O=C[C@H](/C=C/c1ccncc1)[N+](=O)[O-]", "delta_h_relative_to_the_lowest_isomer_listed_kcal_per_mol": 0.0}